# Tautomers (computed, isolated molecules, 298.15 K, ±1.7 kJ/mol)

tautomer A	tautomer B	ΔH (A to B) (kJ/mol)	ΔG (A to B) (kJ/mol)	B at equilibrium (%)
C=C(O)c1cocc1C	CC(=O)c1cocc1C	-53.7	-57.5	>99